**Enthalpies of homolysis of Cc1csc(O)n1 (calculated, gas phase, 298.15 K, machine-learned potential, ±0.019 eV)**

{"bond": "O-H", "radicals_formed": "Cc1csc([O])n1 + [H]", "enthalpy_of_homolysis_ev": 3.414}
{"bond": "C-H", "radicals_formed": "[CH2]c1csc(O)n1 + [H]", "enthalpy_of_homolysis_ev": 3.880}
{"bond": "C-C", "radicals_formed": "[CH3] + Oc1n[c]cs1", "enthalpy_of_homolysis_ev": 4.656}
{"bond": "C-O", "radicals_formed": "Cc1cs[c]n1 + [OH]", "enthalpy_of_homolysis_ev": 4.901}
{"bond": "C-H", "radicals_formed": "Cc1[c]sc(O)n1 + [H]", "enthalpy_of_homolysis_ev": 5.146}